Tautomeric equilibria, calculated (isolated molecules, 298.15 K, ±3 kJ/mol)

tautomer A: tautomer B, ΔH (A to B) (kJ/mol), ΔG (A to B) (kJ/mol)
- CN(C)c1nc(C(F)(F)F)cc(=S)[nH]1: CN(C)c1nc(S)cc(C(F)(F)F)n1, -10, -12
- CN(C)c1nc(=S)cc(C(F)(F)F)[nH]1: CN(C)c1nc(S)cc(C(F)(F)F)n1, -59, -59
- CN(C)C1=NC(=S)CC(C(F)(F)F)=N1: CN(C)c1nc(S)cc(C(F)(F)F)n1, -91, -91
- CCC1=C(O)OC(c2ccccc2)C1: CCC1CC(c2ccccc2)OC1=O, -102, -99
- Oc1ncc(Br)[nH]1: Oc1nc(Br)c[nH]1, -6, -5
- O=c1[nH]cc(Br)[nH]1: Oc1nc(Br)c[nH]1, 28, 29
- CN(CCc1ccccc1)C(=O)C=CO: CN(CCc1ccccc1)C(=O)CC=O, 14, 10
- CN(CCc1ccccc1)C(O)=CC=O: CN(CCc1ccccc1)C(=O)CC=O, -3, -8